## Enthalpies of homolysis, computed (isolated molecules, 298.15 K, some bonds left out, machine-learned potential, ±0.02 eV)

### NNC1Cc2nonc21

| bond | radicals formed | enthalpy of homolysis (eV) |
| --- | --- | --- |
| C-N | [NH]N + [CH]1Cc2nonc21 | 2.779 |
| N-N | [NH2] (amino radical) + [NH]C1Cc2nonc21 | 2.914 |
| N-H | N[N]C1Cc2nonc21 + [H] (hydrogen atom) | 3.469 |
| N-H | [NH]NC1Cc2nonc21 + [H] (hydrogen atom) | 3.647 |
| C-H | NN[C]1Cc2nonc21 + [H] (hydrogen atom) | 3.702 |
| C-H | NNC1[CH]c2nonc21 + [H] (hydrogen atom) | 4.139 |

### NNC1NCCN1

| bond | radicals formed | enthalpy of homolysis (eV) |
| --- | --- | --- |
| C-N | [NH]N + [CH]1NCCN1 | 2.923 |
| N-N | [NH2] (amino radical) + [NH]C1NCCN1 | 2.962 |
| N-H | N[N]C1NCCN1 + [H] (hydrogen atom) | 3.483 |
| N-H | [NH]NC1NCCN1 + [H] (hydrogen atom) | 3.551 |
| C-H | NNC1N[CH]CN1 + [H] (hydrogen atom) | 3.953 |
| C-H | NN[C]1NCCN1 + [H] (hydrogen atom) | 3.958 |
| N-H | NNC1[N]CCN1 + [H] (hydrogen atom) | 4.160 |

### NNC1OCSC1NO

| bond | radicals formed | enthalpy of homolysis (eV) |
| --- | --- | --- |
| N-O | [NH]C1SCOC1NN + [OH] (hydroxyl radical) | 2.660 |
| C-N | NNC1[CH]SCO1 + [NH]O | 2.718 |
| N-N | [NH2] (amino radical) + [NH]C1OCSC1NO | 2.935 |
| C-N | [NH]N + ONC1[CH]OCS1 | 2.982 |
| O-H | NNC1OCSC1N[O] + [H] (hydrogen atom) | 3.229 |
| N-H | N[N]C1OCSC1NO + [H] (hydrogen atom) | 3.539 |
| N-H | NNC1OCSC1[N]O + [H] (hydrogen atom) | 3.552 |
| N-H | [NH]NC1OCSC1NO + [H] (hydrogen atom) | 3.627 |
| C-H | NNC1O[CH]SC1NO + [H] (hydrogen atom) | 3.967 |
| C-H | NNC1OCS[C]1NO + [H] (hydrogen atom) | 3.976 |
| C-H | NN[C]1OCSC1NO + [H] (hydrogen atom) | 4.131 |

### NNC1SCOC1C=O

| bond | radicals formed | enthalpy of homolysis (eV) |
| --- | --- | --- |
| C-N | [NH]N + O=CC1[CH]SCO1 | 2.681 |
| N-N | [NH2] (amino radical) + [NH]C1SCOC1C=O | 2.889 |
| C-C | NNC1[CH]OCS1 + [CH]=O (formyl radical) | 3.341 |
| N-H | N[N]C1SCOC1C=O + [H] (hydrogen atom) | 3.469 |
| C-H | NNC1SCO[C]1C=O + [H] (hydrogen atom) | 3.510 |
| N-H | [NH]NC1SCOC1C=O + [H] (hydrogen atom) | 3.614 |
| C-H | NNC1SCOC1[C]=O + [H] (hydrogen atom) | 3.858 |
| C-H | NN[C]1SCOC1C=O + [H] (hydrogen atom) | 3.917 |
| C-H | NNC1S[CH]OC1C=O + [H] (hydrogen atom) | 4.022 |

### NNCOc1nnsn1

| bond | radicals formed | enthalpy of homolysis (eV) |
| --- | --- | --- |
| N-N | [NH2] (amino radical) + [NH]COc1nnsn1 | 2.977 |
| C-N | [NH]N + [CH2]Oc1nnsn1 | 3.179 |
| N-H | N[N]COc1nnsn1 + [H] (hydrogen atom) | 3.629 |
| N-H | [NH]NCOc1nnsn1 + [H] (hydrogen atom) | 3.683 |
| C-H | NN[CH]Oc1nnsn1 + [H] (hydrogen atom) | 4.329 |
| C-O | NNC[O] + [c]1nnsn1 | 4.794 |

### NNCc1cnno1

| bond | radicals formed | enthalpy of homolysis (eV) |
| --- | --- | --- |
| C-N | [NH]N + [CH2]c1cnno1 | 2.383 |
| N-N | [NH2] (amino radical) + [NH]Cc1cnno1 | 2.822 |
| N-H | N[N]Cc1cnno1 + [H] (hydrogen atom) | 3.494 |
| C-H | NN[CH]c1cnno1 + [H] (hydrogen atom) | 3.586 |
| N-H | [NH]NCc1cnno1 + [H] (hydrogen atom) | 3.587 |
| C-H | NNCc1[c]nno1 + [H] (hydrogen atom) | 5.289 |

### NNCc1nnc[nH]1

| bond | radicals formed | enthalpy of homolysis (eV) |
| --- | --- | --- |
| C-N | [NH]N + [CH2]c1nnc[nH]1 | 2.539 |
| N-N | [NH2] (amino radical) + [NH]Cc1nnc[nH]1 | 2.811 |
| N-H | N[N]Cc1nnc[nH]1 + [H] (hydrogen atom) | 3.450 |
| N-H | [NH]NCc1nnc[nH]1 + [H] (hydrogen atom) | 3.486 |
| C-H | NN[CH]c1nnc[nH]1 + [H] (hydrogen atom) | 3.672 |
| N-H | NNCC1=NN=C[N]1 + [H] (hydrogen atom) | 4.447 |
| C-C | [CH2]NN + [c]1nnc[nH]1 | 4.588 |
| C-H | NNCc1nn[c][nH]1 + [H] (hydrogen atom) | 5.131 |

### NNCn1ncnc1F

| bond | radicals formed | enthalpy of homolysis (eV) |
| --- | --- | --- |
| C-N | [NH]N + [CH2]n1ncnc1F | 2.881 |
| N-N | [NH2] (amino radical) + [NH]Cn1ncnc1F | 2.989 |
| N-H | N[N]Cn1ncnc1F + [H] (hydrogen atom) | 3.522 |
| N-H | [NH]NCn1ncnc1F + [H] (hydrogen atom) | 3.655 |
| C-N | [CH2]NN + FC1=NC=N[N]1 | 3.826 |
| C-H | NN[CH]n1ncnc1F + [H] (hydrogen atom) | 4.158 |
| C-H | NNCn1n[c]nc1F + [H] (hydrogen atom) | 5.137 |
| C-F | NNCn1[c]ncn1 + [F] (fluorine atom) | 5.637 |